Isomers (calculated, gas phase, 298.15 K)

**C7H10ClF3 (±0.5 kcal/mol)**

isomer: ΔH relative to the lowest isomer listed (kcal/mol)
FC(F)(F)[C@@H]1CCC[C@@H](Cl)C1: 0.0
FC(F)(F)[C@@H]1CCCC[C@@H]1Cl: 3.3
C=CC[C@@H](Cl)CCC(F)(F)F: 21.0
C=C(C)CC[C@@H](Cl)C(F)(F)F: 22.6

**C10H9F2NO3 (±0.3 kcal/mol)**

O=[N+]([O-])c1ccc(/C=C(\O)CC(F)F)cc1: 0.0
O=[N+]([O-])c1ccc(/C=C(/O)CC(F)F)cc1: 1.5

**C7H9N (±0.18 kcal/mol)**

N#C/C=C\CC1CC1: 0.0
N#C/C=C/CC1CC1: 0.1

**C10H12N2O (±0.2 kcal/mol)**

c1cc2c(cn1)N[C@@H]1CCOC[C@H]21: 0.0
c1cc2c(cn1)N[C@@H]1CCOC[C@@H]21: 6.2

**C15H12N2O3 (±0.9 kcal/mol)**

CO[C@@H](C(=O)O)c1cccc2ncc3cnccc3c12: 0.0
C[C@@H](c1cocn1)c1ccccc1C(=O)c1ccno1: 48.6

**C8H10F2O3 (±0.2 kcal/mol)**

C=C(CO/C=C/C(=O)OC)C(F)F: 0.0
C=C(CO/C=C\C(=O)OC)C(F)F: 4.0